Computed enthalpies of isomers (gas phase, 298.15 K)

C7H10O2 (±0.008 eV):

isomer,ΔH relative to the lowest isomer listed (eV)
C=C(/C=C\OC)C(C)=O,0.027
C=C(/C=C/OC)C(C)=O,0.000

C15H14N6 (±0.04 eV):

isomer,ΔH relative to the lowest isomer listed (eV)
N#CCc1ncc2c(ncn2Cc2cccc(CN)c2)n1,0.000
C(=N\[C@H](Cc1ccccn1)n1cnnn1)/c1ccccc1,1.544

C12H19N3O3 (±0.03 eV):

isomer,ΔH relative to the lowest isomer listed (eV)
CC(=O)N(C)[C@]1(C#N)CC[C@H](/C=N\O)CO[C@H]1C,1.850
COC(=O)CCc1c[nH]c(CN[C@H]2CCOC2)n1,0.000
COC(=O)CCc1ncc(CC[C@H]2CO2)n1CN,0.498
O=[N+]([O-])[C@H]1CCCCCC[C@@H]1COc1cc[nH]n1,3.101
C=C[C@]12[C@H](C(N)=O)C[C@@]1(C(C)=O)[C@H](C)[C@@]2(O)NN,1.582
C/C(=C/c1ccncc1NO)C[C@](N)(O)CCO,1.574

C9H17N7O4 (±0.013 eV):

isomer,ΔH relative to the lowest isomer listed (eV)
C[C@H](OCNC(=O)N[C@@H]1CN1)Oc1nc(CNN)no1,0.000
C[C@H](OCNC(=O)N[C@H]1CN1)Oc1nc(CNN)no1,0.305

C10H14O5 (±0.011 eV):

isomer,ΔH relative to the lowest isomer listed (eV)
COC(=O)[C@H]1CCC(=O)[C@@H](C(=O)OC)C1,0.025
COC(=O)[C@H]1CCC(=O)[C@H](C(=O)OC)C1,0.000

C9H9F2NO3 (±0.03 eV):

isomer,ΔH relative to the lowest isomer listed (eV)
COc1nc(C(F)F)c(C(C)=O)cc1O,0.276
O=C(OCc1ccncc1)OCC(F)F,0.000

C14H17FO2 (±0.03 eV):

isomer,ΔH relative to the lowest isomer listed (eV)
CC(C)(C)[C@H]1C(=O)OC[C@@H]1c1ccc(F)cc1,0.426
O=C(O)C[C@@H]1CC[C@H](c2ccc(F)cc2)CC1,0.000
COC(=O)[C@@H]1CC[C@@H](c2ccc(F)cc2)CC1,0.405

C12H18N3O4P (±0.013 eV):

isomer,ΔH relative to the lowest isomer listed (eV)
C[P@](C#C[C@]12CCN[C@H]1O[C@H]([N+](=O)[O-])CC2)C/C=N\O,0.000
C[P@](C#C[C@]12CCN[C@H]1O[C@@H]([N+](=O)[O-])CC2)C/C=N/O,0.132
C[P@](C#C[C@@]12CCN[C@H]1O[C@H]([N+](=O)[O-])CC2)C/C=N/O,0.318
C[P@](C#C[C@]12CCN[C@@H]1O[C@H]([N+](=O)[O-])CC2)C/C=N\O,0.358